**Geometry and vibrations of C1CC[C@@H]2NCS[C@@H]2OC1, C7H13NOS (calculated, gas phase, Å, at the energy minimum)**

Frequencies (harmonic, cm-1): 75, 132, 216, 256, 277, 290, 326, 392, 425, 482, 525, 543, 653, 698, 798, 824, 843, 869, 874, 904, 952, 957, 998, 1040, 1055, 1073, 1112, 1138, 1143, 1150, 1205, 1222, 1234, 1268, 1291, 1298, 1318, 1346, 1353, 1377, 1389, 1400, 1408, 1421, 1482, 1491, 1496, 1498, 1507, 1508, 2999, 3019, 3022, 3029, 3036, 3041, 3074, 3075, 3080, 3094, 3101, 3146, 3489
Zero-point energy: 531 kJ/mol
Entropy at 298.15 K (vibrations below 60 cm^-1 counted as 60): 386.9 J/(mol K)
Rotational constants (GHz): 2.143, 0.924, 0.713

23
C7H13NOS
H -0.139 2.009 -2.389
H 1.536 2.845 -0.753
H 1.667 -0.740 -0.247
H 1.946 1.279 -1.433
O -0.684 0.382 -1.340
C 1.251 1.790 -0.763
S -2.634 -1.087 -0.314
C -1.214 0.007 -0.086
C -1.710 -2.541 0.369
H -0.828 2.365 -0.802
H 0.053 -2.287 -0.563
C -0.214 -0.802 0.767
H 1.776 -0.752 1.500
H -2.059 -2.718 1.384
H -1.906 -3.415 -0.245
H -1.548 0.902 0.445
C 1.400 1.198 0.636
N -0.313 -2.203 0.380
C -0.148 1.699 -1.346
H -0.555 -0.726 1.804
H 2.398 1.441 1.003
H 0.698 1.672 1.329
C 1.227 -0.322 0.663